Conformers of CC(C)(C)[C@H]1COC(=O)[C@@H]1Cl, computed (isolated molecules, atoms numbered as in the SMILES, hydrogens last, ±0.1 kcal/mol)

conformer: shape | ΔE (kcal/mol)
- 1: C1-C2-C5-C6 -57° | 0.00
- 2: C1-C2-C5-C6 171° | 0.62